Computed conformers (gas phase, atoms numbered as in the SMILES, hydrogens last, ±0.004 eV)

**CN[C@@]1(N(N)/C=C/[C@H]2CCCc3scnc32)C[C@@H](C)CN1**

| conformer | shape | ΔE (eV) |
| --- | --- | --- |
| 1 | C1-N2-C3-N4 50°; N2-C3-N4-N5 58°; C3-N4-N5-H26 138°; C3-N4-C6-C7 157°; C6-C7-C8-C9 5° | 0.000 |
| 2 | C1-N2-C3-N4 53°; N2-C3-N4-N5 63°; C3-N4-N5-H26 97°; C3-N4-C6-C7 -144°; C6-C7-C8-C9 4° | 0.025 |
| 3 | C1-N2-C3-N4 69°; N2-C3-N4-N5 54°; C3-N4-N5-H26 71°; C3-N4-C6-C7 -141°; C6-C7-C8-C9 128°; hydrogen bond N5-H···N2 2.21 Å | 0.032 |
| 4 | C1-N2-C3-N4 59°; N2-C3-N4-N5 65°; C3-N4-N5-H26 -150°; C3-N4-C6-C7 -141°; C6-C7-C8-C9 118° | 0.130 |
| 5 | C1-N2-C3-N4 -54°; N2-C3-N4-N5 -48°; C3-N4-N5-H26 72°; C3-N4-C6-C7 -12°; C6-C7-C8-C9 109° | 0.173 |

**CN[C@@]1(N(N)/C=C\[C@@H]2CCCc3scnc32)C[C@@H](C)CN1**

| conformer | shape | ΔE (eV) |
| --- | --- | --- |
| 1 | C1-N2-C3-N4 -48°; N2-C3-N4-N5 90°; C3-N4-N5-H26 -104°; C3-N4-C6-C7 168°; C6-C7-C8-C9 -166°; hydrogen bond N5-H···N15 2.12 Å | 0.000 |
| 2 | C1-N2-C3-N4 -45°; N2-C3-N4-N5 177°; C3-N4-N5-H26 115°; C3-N4-C6-C7 -172°; C6-C7-C8-C9 -134°; hydrogen bond N5-H···N15 2.16 Å | 0.078 |
| 3 | C1-N2-C3-N4 66°; N2-C3-N4-N5 55°; C3-N4-N5-H26 -34°; C3-N4-C6-C7 122°; C6-C7-C8-C9 107°; hydrogen bond N5-H···N2 2.05 Å; hydrogen bond N21-H···N15 2.16 Å | 0.122 |
| 4 | C1-N2-C3-N4 70°; N2-C3-N4-N5 56°; C3-N4-N5-H26 -36°; C3-N4-C6-C7 -128°; C6-C7-C8-C9 -132°; hydrogen bond N5-H···N2 2.08 Å | 0.134 |
| 5 | C1-N2-C3-N4 171°; N2-C3-N4-N5 169°; C3-N4-N5-H26 107°; C3-N4-C6-C7 -173°; C6-C7-C8-C9 -57° | 0.141 |

**CN[C@@]1(N(N)/C=C\[C@@H]2CCCc3scnc32)C[C@H](C)CN1**

| conformer | shape | ΔE (eV) |
| --- | --- | --- |
| 1 | C1-N2-C3-N4 -56°; N2-C3-N4-N5 -55°; C3-N4-N5-H26 -44°; C3-N4-C6-C7 -155°; C6-C7-C8-C9 -147°; hydrogen bond N5-H···N15 2.29 Å | 0.000 |
| 2 | C1-N2-C3-N4 -50°; N2-C3-N4-N5 178°; C3-N4-N5-H26 126°; C3-N4-C6-C7 175°; C6-C7-C8-C9 -131°; hydrogen bond N5-H···N15 2.20 Å | 0.035 |
| 3 | C1-N2-C3-N4 -48°; N2-C3-N4-N5 90°; C3-N4-N5-H26 138°; C3-N4-C6-C7 168°; C6-C7-C8-C9 -166°; hydrogen bond N5-H···N15 2.12 Å | 0.043 |
| 4 | C1-N2-C3-N4 180°; N2-C3-N4-N5 66°; C3-N4-N5-H26 -110°; C3-N4-C6-C7 -166°; C6-C7-C8-C9 160°; hydrogen bond N5-H···N15 2.08 Å | 0.058 |
| 5 | C1-N2-C3-N4 179°; N2-C3-N4-N5 -58°; C3-N4-N5-H26 -91°; C3-N4-C6-C7 -104°; C6-C7-C8-C9 -119° | 0.098 |